Calculated bond dissociation enthalpies (gas phase, 298.15 K, from a machine-learned potential, ±0.5 kcal/mol)

**COC1CC(C(C)(C)C)C(=O)O1**

| bond | radicals formed | bond dissociation enthalpy (kcal/mol) |
| --- | --- | --- |
| C-H | [CH2]C(C)(C)C1CC(OC)OC1=O + hydrogen atom, [H] | 101.9 |
| C-H | COC1[CH]C(C(C)(C)C)C(=O)O1 + hydrogen atom, [H] | 100.3 |
| C-H | [CH2]OC1CC(C(C)(C)C)C(=O)O1 + hydrogen atom, [H] | 98.4 |
| C-H | CO[C]1CC(C(C)(C)C)C(=O)O1 + hydrogen atom, [H] | 98.1 |
| C-O | methoxy radical, C[O] + CC(C)(C)C1C[CH]OC1=O | 92.3 |
| C-H | COC1C[C](C(C)(C)C)C(=O)O1 + hydrogen atom, [H] | 91.9 |
| C-C | COC1CC([C](C)C)C(=O)O1 + methyl radical, [CH3] | 86.8 |
| C-O | methyl radical, [CH3] + CC(C)(C)C1CC([O])OC1=O | 85.9 |
| C-C | COC1C[CH]C(=O)O1 + tert-butyl radical, C[C](C)C | 81.9 |

**COC1CC(C(C)(C)C)OC1=O**

| bond | radicals formed | bond dissociation enthalpy (kcal/mol) |
| --- | --- | --- |
| C-H | [CH2]C(C)(C)C1CC(OC)C(=O)O1 + hydrogen atom, [H] | 101.8 |
| C-H | COC1[CH]C(C(C)(C)C)OC1=O + hydrogen atom, [H] | 99.6 |
| C-H | [CH2]OC1CC(C(C)(C)C)OC1=O + hydrogen atom, [H] | 97.3 |
| C-H | COC1C[C](C(C)(C)C)OC1=O + hydrogen atom, [H] | 96.4 |
| C-C | COC1CC([C](C)C)OC1=O + methyl radical, [CH3] | 88.1 |
| C-C | COC1C[CH]OC1=O + tert-butyl radical, C[C](C)C | 87.5 |
| C-H | CO[C]1CC(C(C)(C)C)OC1=O + hydrogen atom, [H] | 86.0 |
| C-O | methyl radical, [CH3] + CC(C)(C)C1CC([O])C(=O)O1 | 84.9 |
| C-O | methoxy radical, C[O] + CC(C)(C)C1C[CH]C(=O)O1 | 79.4 |

**COC1CC(C(C)=O)OC1=O**

| bond | radicals formed | bond dissociation enthalpy (kcal/mol) |
| --- | --- | --- |
| C-H | COC1[CH]C(C(C)=O)OC1=O + hydrogen atom, [H] | 100.0 |
| C-H | [CH2]OC1CC(C(C)=O)OC1=O + hydrogen atom, [H] | 97.7 |
| C-H | [CH2]C(=O)C1CC(OC)C(=O)O1 + hydrogen atom, [H] | 96.4 |
| C-C | COC1CC([C]=O)OC1=O + methyl radical, [CH3] | 87.5 |
| C-H | CO[C]1CC(C(C)=O)OC1=O + hydrogen atom, [H] | 86.8 |
| C-H | COC1C[C](C(C)=O)OC1=O + hydrogen atom, [H] | 86.6 |
| C-O | methyl radical, [CH3] + CC(=O)C1CC([O])C(=O)O1 | 85.1 |
| C-C | COC1C[CH]OC1=O + acetyl radical, C[C]=O | 81.6 |
| C-O | methoxy radical, C[O] + CC(=O)C1C[CH]C(=O)O1 | 79.7 |

**COC1CC(C(C)C)OC1=O**

| bond | radicals formed | bond dissociation enthalpy (kcal/mol) |
| --- | --- | --- |
| C-H | [CH2]C(C)C1CC(OC)C(=O)O1 + hydrogen atom, [H] | 102.2 |
| C-H | COC1[CH]C(C(C)C)OC1=O + hydrogen atom, [H] | 100.9 |
| C-H | [CH2]OC1CC(C(C)C)OC1=O + hydrogen atom, [H] | 98.3 |
| C-H | COC1CC([C](C)C)OC1=O + hydrogen atom, [H] | 98.2 |
| C-H | COC1C[C](C(C)C)OC1=O + hydrogen atom, [H] | 96.9 |
| C-C | C[CH]C1CC(OC)C(=O)O1 + methyl radical, [CH3] | 89.8 |
| C-C | COC1C[CH]OC1=O + isopropyl radical, C[CH]C | 89.1 |
| C-H | CO[C]1CC(C(C)C)OC1=O + hydrogen atom, [H] | 86.3 |
| C-O | methyl radical, [CH3] + CC(C)C1CC([O])C(=O)O1 | 85.7 |
| C-O | methoxy radical, C[O] + CC(C)C1C[CH]C(=O)O1 | 79.6 |

**COC1CC(C)C(=O)O1**

| bond | radicals formed | bond dissociation enthalpy (kcal/mol) |
| --- | --- | --- |
| C-H | [CH2]C1CC(OC)OC1=O + hydrogen atom, [H] | 102.7 |
| C-H | COC1[CH]C(C)C(=O)O1 + hydrogen atom, [H] | 101.6 |
| C-H | CO[C]1CC(C)C(=O)O1 + hydrogen atom, [H] | 98.2 |
| C-H | [CH2]OC1CC(C)C(=O)O1 + hydrogen atom, [H] | 98.0 |
| C-O | methoxy radical, C[O] + CC1C[CH]OC1=O | 92.3 |
| C-H | COC1C[C](C)C(=O)O1 + hydrogen atom, [H] | 91.1 |
| C-O | methyl radical, [CH3] + CC1CC([O])OC1=O | 85.9 |
| C-C | COC1C[CH]C(=O)O1 + methyl radical, [CH3] | 85.6 |

**COC1CC(C2CC2)OC1=O**

| bond | radicals formed | bond dissociation enthalpy (kcal/mol) |
| --- | --- | --- |
| C-H | COC1CC(C2[CH]C2)OC1=O + hydrogen atom, [H] | 109.1 |
| C-H | COC1CC([C]2CC2)OC1=O + hydrogen atom, [H] | 107.9 |
| C-H | COC1[CH]C(C2CC2)OC1=O + hydrogen atom, [H] | 101.0 |
| C-C | COC1C[CH]OC1=O + [CH]1CC1 | 99.4 |
| C-H | [CH2]OC1CC(C2CC2)OC1=O + hydrogen atom, [H] | 98.2 |
| C-H | COC1C[C](C2CC2)OC1=O + hydrogen atom, [H] | 95.2 |
| C-H | CO[C]1CC(C2CC2)OC1=O + hydrogen atom, [H] | 86.6 |
| C-O | methyl radical, [CH3] + [O]C1CC(C2CC2)OC1=O | 84.8 |
| C-O | methoxy radical, C[O] + O=C1[CH]CC(C2CC2)O1 | 79.7 |

**COC1CC(C=O)C(=O)O1**

| bond | radicals formed | bond dissociation enthalpy (kcal/mol) |
| --- | --- | --- |
| C-H | COC1[CH]C(C=O)C(=O)O1 + hydrogen atom, [H] | 102.7 |
| C-H | CO[C]1CC(C=O)C(=O)O1 + hydrogen atom, [H] | 98.9 |
| C-H | [CH2]OC1CC(C=O)C(=O)O1 + hydrogen atom, [H] | 98.4 |
| C-O | methoxy radical, C[O] + O=CC1C[CH]OC1=O | 92.9 |
| C-H | COC1CC([C]=O)C(=O)O1 + hydrogen atom, [H] | 92.2 |
| C-H | COC1C[C](C=O)C(=O)O1 + hydrogen atom, [H] | 88.7 |
| C-O | methyl radical, [CH3] + [O]C1CC(C=O)C(=O)O1 | 86.3 |
| C-C | COC1C[CH]C(=O)O1 + formyl radical, [CH]=O | 77.6 |

**COC1CC(C=O)OC1=O**

| bond | radicals formed | bond dissociation enthalpy (kcal/mol) |
| --- | --- | --- |
| C-H | COC1[CH]C(C=O)OC1=O + hydrogen atom, [H] | 100.7 |
| C-H | [CH2]OC1CC(C=O)OC1=O + hydrogen atom, [H] | 97.8 |
| C-H | COC1CC([C]=O)OC1=O + hydrogen atom, [H] | 91.1 |
| C-H | CO[C]1CC(C=O)OC1=O + hydrogen atom, [H] | 86.3 |
| C-O | methyl radical, [CH3] + [O]C1CC(C=O)OC1=O | 85.4 |
| C-H | COC1C[C](C=O)OC1=O + hydrogen atom, [H] | 85.2 |
| C-C | COC1C[CH]OC1=O + formyl radical, [CH]=O | 80.4 |
| C-O | methoxy radical, C[O] + O=CC1C[CH]C(=O)O1 | 79.7 |